Calculated tautomers (isolated molecules, 298.15 K, ±2 kJ/mol)

tautomer A,tautomer B,ΔH (A to B) (kJ/mol),ΔG (A to B) (kJ/mol)
N#CN1CCC(F)CC1=O,N#CN1CCC(F)C=C1O,72,72
N#CN1CCC(S)CC1=O,N#CN1CCC(S)C=C1O,72,72
N#CN1CCC([N+](=O)[O-])CC1=O,N#CN1CCC(=[N+]([O-])O)C=C1O,94,92
N#CN1CCC([N+](=O)[O-])CC1=O,N#CN1CCC([N+](=O)[O-])C=C1O,69,67
N#CN1CCC([N+](=O)[O-])CC1=O,N#CN1CCC(=[N+]([O-])O)CC1=O,46,44